Reaction thermochemistry (computed, gas phase, 298.15 K, ±0.6 kcal/mol)

| reaction | heat of reaction (kcal/mol) | Gibbs energy of reaction (kcal/mol) |
| --- | --- | --- |
| NC(=O)CNCF + chlorine, ClCl ⇌ NC(=O)CNC(F)Cl + hydrogen chloride, Cl | -29.8 | -29.0 |
| NC(=O)CNCF + chlorine, ClCl ⇌ NC(=O)C(Cl)NCF + hydrogen chloride, Cl | -30.1 | -29.2 |
| NC(=O)CNCF + water, O ⇌ ammonia, N + O=C(O)CNCF | 1.8 | 2.0 |
| NC(=O)CNCF + methane, C ⇌ acetamide, CC(N)=O + CNCF | 4.2 | 1.1 |
| CC(Br)=CCC(=O)O + water, O ⇌ CC(Br)C(O)CC(=O)O | -12.3 | -0.1 |
| CC(Br)=CCC(=O)O + hydrogen chloride, Cl ⇌ CC(Cl)(Br)CCC(=O)O | -12.3 | -0.6 |
| CC(Br)=CCC(=O)O + chlorine, ClCl ⇌ CC(Br)=CC(Cl)C(=O)O + hydrogen chloride, Cl | -24.2 | -23.4 |
| CC(Br)=CCC(=O)O + 1,3-butadiene, C=CC=C ⇌ CC1(Br)CC=CCC1CC(=O)O | -41.5 | -25.4 |